## Electron affinities of radicals, computed (gas phase, 298.15 K, ±1.8 kJ/mol)

radical: anion, electron affinity (kJ/mol)
O=C([CH]O)C1CO1: O=C([CH-]O)C1CO1, 157
O=C(CO)[C]1CO1: O=C(CO)[C-]1CO1, 180
[O]CC(=O)C1CO1: O=C(C[O-])C1CO1, 244